Computed torsional profiles (isolated molecules, the rest relaxed at each angle, atoms numbered as in the SMILES, hydrogens last, from a machine-learned potential, ±0.1 kcal/mol)

C[Si](C)(C)c1cncs1:

C1-Si2-C5-C6 angle (degrees),energy (kcal/mol)
-165,0.5
-150,0.3
-135,0.1
-120,0.0
-105,0.1
-90,0.3
-75,0.5
-60,0.6
-45,0.5
-30,0.3
-15,0.1
0,0.0
15,0.1
30,0.3
45,0.5
60,0.6
75,0.5
90,0.3
105,0.1
120,0.0
135,0.1
150,0.3
165,0.5
180,0.6

O=C1OCC[C@@H]1c1ccc(Cl)cc1:

C5-C6-C7-C8 angle (degrees),energy (kcal/mol)
-165,0.4
-150,0.7
-135,0.9
-120,0.7
-105,0.4
-90,0.1
-75,0.0
-60,0.2
-45,0.6
-30,0.9
-15,0.7
0,0.4
15,0.4
30,0.7
45,0.9
60,0.7
75,0.3
90,0.1
105,0.0
120,0.2
135,0.5
150,0.9
165,0.8
180,0.4

C=C=CCBr:

C2-C3-C4-Br5 angle (degrees),energy (kcal/mol)
-165,2.5
-150,1.4
-135,0.5
-120,0.0
-105,0.1
-90,0.7
-75,1.6
-60,2.4
-45,2.6
-30,2.3
-15,1.9
0,1.8
15,1.9
30,2.3
45,2.6
60,2.4
75,1.6
90,0.7
105,0.1
120,0.0
135,0.5
150,1.4
165,2.5
180,3.0